Bonds broken and formed, calculated (gas phase, 298.15 K, bond dissociation enthalpies in kcal/mol, ±0.5 kcal/mol):

COC(=O)C1=NCCO1 + hydrogen ([H][H]) -> methane (C) + O=C(O)C1=NCCO1: ΔH -24.5 kcal/mol
  broken: C-O in COC(=O)C1=NCCO1 88.4, H-H in hydrogen ([H][H]) 104.1
  formed: C-H in methane (C) 104.7, O-H in O=C(O)C1=NCCO1 112.3